# Acidities of CC(=O)Nc1cccc2ccc(C3CC3)cc12, calculated (gas phase, 298.15 K, ±3 kJ/mol)

ion formed	atom	deprotonation enthalpy (kJ/mol)
CC(=O)[N-]c1cccc2ccc(C3CC3)cc12	N	1439.1
[CH2-]C(=O)Nc1cccc2ccc(C3CC3)cc12	C	1531.8